Bond strengths (computed, isolated molecules, 298.15 K, ±0.02 eV):

CC(=O)C1C=CCCC1C=O

{"bond": "C-C", "radicals_formed": "methyl radical, [CH3] + O=[C]C1C=CCCC1C=O", "bond_dissociation_enthalpy_ev": 3.715}
{"bond": "C-C", "radicals_formed": "acetyl radical, C[C]=O + O=CC1[CH]C=CCC1", "bond_dissociation_enthalpy_ev": 2.963}
{"bond": "C-C", "radicals_formed": "CC(=O)C1[CH]CCC=C1 + formyl radical, [CH]=O", "bond_dissociation_enthalpy_ev": 3.634}
{"bond": "C-H", "radicals_formed": "[CH2]C(=O)C1C=CCCC1C=O + hydrogen atom, [H]", "bond_dissociation_enthalpy_ev": 4.189}
{"bond": "C-H", "radicals_formed": "CC(=O)[C]1C=CCCC1C=O + hydrogen atom, [H]", "bond_dissociation_enthalpy_ev": 3.340}
{"bond": "C-H", "radicals_formed": "CC(=O)C1[C]=CCCC1C=O + hydrogen atom, [H]", "bond_dissociation_enthalpy_ev": 4.762}
{"bond": "C-H", "radicals_formed": "CC(=O)C1C=[C]CCC1C=O + hydrogen atom, [H]", "bond_dissociation_enthalpy_ev": 4.759}
{"bond": "C-H", "radicals_formed": "CC(=O)C1C=C[CH]CC1C=O + hydrogen atom, [H]", "bond_dissociation_enthalpy_ev": 3.659}
{"bond": "C-H", "radicals_formed": "CC(=O)C1C=CC[CH]C1C=O + hydrogen atom, [H]", "bond_dissociation_enthalpy_ev": 4.299}
{"bond": "C-H", "radicals_formed": "CC(=O)C1C=CCC[C]1C=O + hydrogen atom, [H]", "bond_dissociation_enthalpy_ev": 3.818}
{"bond": "C-H", "radicals_formed": "CC(=O)C1C=CCCC1[C]=O + hydrogen atom, [H]", "bond_dissociation_enthalpy_ev": 3.908}

CC(=O)C1C=CCCC1CC#N

{"bond": "C-C", "radicals_formed": "methyl radical, [CH3] + N#CCC1CCC=CC1[C]=O", "bond_dissociation_enthalpy_ev": 3.690}
{"bond": "C-C", "radicals_formed": "acetyl radical, C[C]=O + N#CCC1[CH]C=CCC1", "bond_dissociation_enthalpy_ev": 2.942}
{"bond": "C-C", "radicals_formed": "CC(=O)C1[CH]CCC=C1 + [CH2]C#N", "bond_dissociation_enthalpy_ev": 3.637}
{"bond": "C-C", "radicals_formed": "[CH2]C1CCC=CC1C(C)=O + [C]#N", "bond_dissociation_enthalpy_ev": 5.329}
{"bond": "C-H", "radicals_formed": "[CH2]C(=O)C1C=CCCC1CC#N + hydrogen atom, [H]", "bond_dissociation_enthalpy_ev": 4.166}
{"bond": "C-H", "radicals_formed": "CC(=O)[C]1C=CCCC1CC#N + hydrogen atom, [H]", "bond_dissociation_enthalpy_ev": 3.362}
{"bond": "C-H", "radicals_formed": "CC(=O)C1[C]=CCCC1CC#N + hydrogen atom, [H]", "bond_dissociation_enthalpy_ev": 4.748}
{"bond": "C-H", "radicals_formed": "CC(=O)C1C=[C]CCC1CC#N + hydrogen atom, [H]", "bond_dissociation_enthalpy_ev": 4.753}
{"bond": "C-H", "radicals_formed": "CC(=O)C1C=C[CH]CC1CC#N + hydrogen atom, [H]", "bond_dissociation_enthalpy_ev": 3.655}
{"bond": "C-H", "radicals_formed": "CC(=O)C1C=CC[CH]C1CC#N + hydrogen atom, [H]", "bond_dissociation_enthalpy_ev": 4.311}
{"bond": "C-H", "radicals_formed": "CC(=O)C1C=CCC[C]1CC#N + hydrogen atom, [H]", "bond_dissociation_enthalpy_ev": 4.230}
{"bond": "C-H", "radicals_formed": "CC(=O)C1C=CCCC1[CH]C#N + hydrogen atom, [H]", "bond_dissociation_enthalpy_ev": 4.039}

CC(=O)C1C=CCCC1c1ccco1

{"bond": "C-C", "radicals_formed": "methyl radical, [CH3] + O=[C]C1C=CCCC1c1ccco1", "bond_dissociation_enthalpy_ev": 3.658}
{"bond": "C-C", "radicals_formed": "acetyl radical, C[C]=O + [CH]1C=CCCC1c1ccco1", "bond_dissociation_enthalpy_ev": 2.920}
{"bond": "C-C", "radicals_formed": "CC(=O)C1[CH]CCC=C1 + [c]1ccco1", "bond_dissociation_enthalpy_ev": 4.845}
{"bond": "C-H", "radicals_formed": "[CH2]C(=O)C1C=CCCC1c1ccco1 + hydrogen atom, [H]", "bond_dissociation_enthalpy_ev": 4.161}
{"bond": "C-H", "radicals_formed": "CC(=O)[C]1C=CCCC1c1ccco1 + hydrogen atom, [H]", "bond_dissociation_enthalpy_ev": 3.363}
{"bond": "C-H", "radicals_formed": "CC(=O)C1[C]=CCCC1c1ccco1 + hydrogen atom, [H]", "bond_dissociation_enthalpy_ev": 4.774}
{"bond": "C-H", "radicals_formed": "CC(=O)C1C=[C]CCC1c1ccco1 + hydrogen atom, [H]", "bond_dissociation_enthalpy_ev": 4.750}
{"bond": "C-H", "radicals_formed": "CC(=O)C1C=C[CH]CC1c1ccco1 + hydrogen atom, [H]", "bond_dissociation_enthalpy_ev": 3.637}
{"bond": "C-H", "radicals_formed": "CC(=O)C1C=CC[CH]C1c1ccco1 + hydrogen atom, [H]", "bond_dissociation_enthalpy_ev": 4.313}
{"bond": "C-H", "radicals_formed": "CC(=O)C1C=CCC[C]1c1ccco1 + hydrogen atom, [H]", "bond_dissociation_enthalpy_ev": 3.609}
{"bond": "C-H", "radicals_formed": "CC(=O)C1C=CCCC1c1[c]cco1 + hydrogen atom, [H]", "bond_dissociation_enthalpy_ev": 5.222}
{"bond": "C-H", "radicals_formed": "CC(=O)C1C=CCCC1c1c[c]co1 + hydrogen atom, [H]", "bond_dissociation_enthalpy_ev": 5.199}
{"bond": "C-H", "radicals_formed": "CC(=O)C1C=CCCC1c1cc[c]o1 + hydrogen atom, [H]", "bond_dissociation_enthalpy_ev": 5.191}

CC(=O)C1CC=CCC1

{"bond": "C-C", "radicals_formed": "methyl radical, [CH3] + O=[C]C1CC=CCC1", "bond_dissociation_enthalpy_ev": 3.640}
{"bond": "C-C", "radicals_formed": "acetyl radical, C[C]=O + [CH]1CC=CCC1", "bond_dissociation_enthalpy_ev": 3.555}
{"bond": "C-H", "radicals_formed": "[CH2]C(=O)C1CC=CCC1 + hydrogen atom, [H]", "bond_dissociation_enthalpy_ev": 4.154}
{"bond": "C-H", "radicals_formed": "CC(=O)[C]1CC=CCC1 + hydrogen atom, [H]", "bond_dissociation_enthalpy_ev": 3.835}
{"bond": "C-H", "radicals_formed": "CC(=O)C1[CH]C=CCC1 + hydrogen atom, [H]", "bond_dissociation_enthalpy_ev": 3.636}
{"bond": "C-H", "radicals_formed": "CC(=O)C1C[C]=CCC1 + hydrogen atom, [H]", "bond_dissociation_enthalpy_ev": 4.746}
{"bond": "C-H", "radicals_formed": "CC(=O)C1CC=[C]CC1 + hydrogen atom, [H]", "bond_dissociation_enthalpy_ev": 4.756}
{"bond": "C-H", "radicals_formed": "CC(=O)C1C[CH]C=CC1 + hydrogen atom, [H]", "bond_dissociation_enthalpy_ev": 3.643}
{"bond": "C-H", "radicals_formed": "CC(=O)C1[CH]CC=CC1 + hydrogen atom, [H]", "bond_dissociation_enthalpy_ev": 4.331}

CC(=O)C1CCC=CC1CC(=O)O

{"bond": "C-C", "radicals_formed": "methyl radical, [CH3] + O=[C]C1CCC=CC1CC(=O)O", "bond_dissociation_enthalpy_ev": 3.677}
{"bond": "C-C", "radicals_formed": "acetyl radical, C[C]=O + O=C(O)CC1[CH]CCC=C1", "bond_dissociation_enthalpy_ev": 3.599}
{"bond": "C-C", "radicals_formed": "CC(=O)C1[CH]C=CCC1 + [CH2]C(=O)O", "bond_dissociation_enthalpy_ev": 3.060}
{"bond": "C-C", "radicals_formed": "[CH2]C1C=CCCC1C(C)=O + O=[C]O", "bond_dissociation_enthalpy_ev": 4.061}
{"bond": "C-O", "radicals_formed": "CC(=O)C1CCC=CC1C[C]=O + hydroxyl radical, [OH]", "bond_dissociation_enthalpy_ev": 4.761}
{"bond": "C-H", "radicals_formed": "[CH2]C(=O)C1CCC=CC1CC(=O)O + hydrogen atom, [H]", "bond_dissociation_enthalpy_ev": 4.182}
{"bond": "C-H", "radicals_formed": "CC(=O)[C]1CCC=CC1CC(=O)O + hydrogen atom, [H]", "bond_dissociation_enthalpy_ev": 3.886}
{"bond": "C-H", "radicals_formed": "CC(=O)C1[CH]CC=CC1CC(=O)O + hydrogen atom, [H]", "bond_dissociation_enthalpy_ev": 4.287}
{"bond": "C-H", "radicals_formed": "CC(=O)C1C[CH]C=CC1CC(=O)O + hydrogen atom, [H]", "bond_dissociation_enthalpy_ev": 3.640}
{"bond": "C-H", "radicals_formed": "CC(=O)C1CC[C]=CC1CC(=O)O + hydrogen atom, [H]", "bond_dissociation_enthalpy_ev": 4.760}
{"bond": "C-H", "radicals_formed": "CC(=O)C1CCC=[C]C1CC(=O)O + hydrogen atom, [H]", "bond_dissociation_enthalpy_ev": 4.775}
{"bond": "C-H", "radicals_formed": "CC(=O)C1CCC=C[C]1CC(=O)O + hydrogen atom, [H]", "bond_dissociation_enthalpy_ev": 3.571}
{"bond": "C-H", "radicals_formed": "CC(=O)C1CCC=CC1[CH]C(=O)O + hydrogen atom, [H]", "bond_dissociation_enthalpy_ev": 4.102}
{"bond": "O-H", "radicals_formed": "CC(=O)C1CCC=CC1CC([O])=O + hydrogen atom, [H]", "bond_dissociation_enthalpy_ev": 4.737}

CC(=O)C1CCC=CC1F

{"bond": "C-C", "radicals_formed": "methyl radical, [CH3] + O=[C]C1CCC=CC1F", "bond_dissociation_enthalpy_ev": 3.697}
{"bond": "C-C", "radicals_formed": "acetyl radical, C[C]=O + FC1[CH]CCC=C1", "bond_dissociation_enthalpy_ev": 3.587}
{"bond": "C-F", "radicals_formed": "CC(=O)C1[CH]C=CCC1 + fluorine atom, [F]", "bond_dissociation_enthalpy_ev": 4.275}
{"bond": "C-H", "radicals_formed": "[CH2]C(=O)C1CCC=CC1F + hydrogen atom, [H]", "bond_dissociation_enthalpy_ev": 4.166}
{"bond": "C-H", "radicals_formed": "CC(=O)[C]1CCC=CC1F + hydrogen atom, [H]", "bond_dissociation_enthalpy_ev": 3.960}
{"bond": "C-H", "radicals_formed": "CC(=O)C1[CH]CC=CC1F + hydrogen atom, [H]", "bond_dissociation_enthalpy_ev": 4.302}
{"bond": "C-H", "radicals_formed": "CC(=O)C1C[CH]C=CC1F + hydrogen atom, [H]", "bond_dissociation_enthalpy_ev": 3.641}
{"bond": "C-H", "radicals_formed": "CC(=O)C1CC[C]=CC1F + hydrogen atom, [H]", "bond_dissociation_enthalpy_ev": 4.766}
{"bond": "C-H", "radicals_formed": "CC(=O)C1CCC=[C]C1F + hydrogen atom, [H]", "bond_dissociation_enthalpy_ev": 4.833}
{"bond": "C-H", "radicals_formed": "CC(=O)C1CCC=C[C]1F + hydrogen atom, [H]", "bond_dissociation_enthalpy_ev": 3.637}

CC(=O)CC1C=CCCC1B(O)O

{"bond": "C-C", "radicals_formed": "methyl radical, [CH3] + O=[C]CC1C=CCCC1B(O)O", "bond_dissociation_enthalpy_ev": 3.775}
{"bond": "C-C", "radicals_formed": "acetyl radical, C[C]=O + [CH2]C1C=CCCC1B(O)O", "bond_dissociation_enthalpy_ev": 3.711}
{"bond": "C-C", "radicals_formed": "[CH2]C(C)=O + OB(O)C1[CH]C=CCC1", "bond_dissociation_enthalpy_ev": 2.965}
{"bond": "C-B", "radicals_formed": "CC(=O)CC1[CH]CCC=C1 + O[B]O", "bond_dissociation_enthalpy_ev": 4.438}
{"bond": "B-O", "radicals_formed": "CC(=O)CC1C=CCCC1[B]O + hydroxyl radical, [OH]", "bond_dissociation_enthalpy_ev": 6.560}
{"bond": "C-H", "radicals_formed": "[CH2]C(=O)CC1C=CCCC1B(O)O + hydrogen atom, [H]", "bond_dissociation_enthalpy_ev": 4.198}
{"bond": "C-H", "radicals_formed": "CC(=O)[CH]C1C=CCCC1B(O)O + hydrogen atom, [H]", "bond_dissociation_enthalpy_ev": 3.909}
{"bond": "C-H", "radicals_formed": "CC(=O)C[C]1C=CCCC1B(O)O + hydrogen atom, [H]", "bond_dissociation_enthalpy_ev": 3.458}
{"bond": "C-H", "radicals_formed": "CC(=O)CC1[C]=CCCC1B(O)O + hydrogen atom, [H]", "bond_dissociation_enthalpy_ev": 4.747}
{"bond": "C-H", "radicals_formed": "CC(=O)CC1C=[C]CCC1B(O)O + hydrogen atom, [H]", "bond_dissociation_enthalpy_ev": 4.669}
{"bond": "C-H", "radicals_formed": "CC(=O)CC1C=C[CH]CC1B(O)O + hydrogen atom, [H]", "bond_dissociation_enthalpy_ev": 3.638}
{"bond": "C-H", "radicals_formed": "CC(=O)CC1C=CC[CH]C1B(O)O + hydrogen atom, [H]", "bond_dissociation_enthalpy_ev": 4.231}
{"bond": "C-H", "radicals_formed": "CC(=O)CC1C=CCC[C]1B(O)O + hydrogen atom, [H]", "bond_dissociation_enthalpy_ev": 3.875}
{"bond": "O-H", "radicals_formed": "CC(=O)CC1C=CCCC1B([O])O + hydrogen atom, [H]", "bond_dissociation_enthalpy_ev": 4.950}

CC(=O)CC1CC=CCC1

{"bond": "C-C", "radicals_formed": "methyl radical, [CH3] + O=[C]CC1CC=CCC1", "bond_dissociation_enthalpy_ev": 3.661}
{"bond": "C-C", "radicals_formed": "acetyl radical, C[C]=O + [CH2]C1CC=CCC1", "bond_dissociation_enthalpy_ev": 3.642}
{"bond": "C-C", "radicals_formed": "[CH2]C(C)=O + [CH]1CC=CCC1", "bond_dissociation_enthalpy_ev": 3.624}
{"bond": "C-H", "radicals_formed": "[CH2]C(=O)CC1CC=CCC1 + hydrogen atom, [H]", "bond_dissociation_enthalpy_ev": 4.181}
{"bond": "C-H", "radicals_formed": "CC(=O)[CH]C1CC=CCC1 + hydrogen atom, [H]", "bond_dissociation_enthalpy_ev": 3.994}
{"bond": "C-H", "radicals_formed": "CC(=O)C[C]1CC=CCC1 + hydrogen atom, [H]", "bond_dissociation_enthalpy_ev": 4.215}
{"bond": "C-H", "radicals_formed": "CC(=O)CC1[CH]C=CCC1 + hydrogen atom, [H]", "bond_dissociation_enthalpy_ev": 3.673}
{"bond": "C-H", "radicals_formed": "CC(=O)CC1C[C]=CCC1 + hydrogen atom, [H]", "bond_dissociation_enthalpy_ev": 4.745}
{"bond": "C-H", "radicals_formed": "CC(=O)CC1CC=[C]CC1 + hydrogen atom, [H]", "bond_dissociation_enthalpy_ev": 4.748}
{"bond": "C-H", "radicals_formed": "CC(=O)CC1C[CH]C=CC1 + hydrogen atom, [H]", "bond_dissociation_enthalpy_ev": 3.651}
{"bond": "C-H", "radicals_formed": "CC(=O)CC1[CH]CC=CC1 + hydrogen atom, [H]", "bond_dissociation_enthalpy_ev": 4.313}